Calculated conformers (isolated molecules, atoms numbered as in the SMILES, hydrogens last, ±0.1 kcal/mol)

**C1CCC(CCC[C@@H]2CSC[C@@H]3OCN[C@@H]23)C1**

{"conformer": "1", "shape": "C3-C4-C5-C6 -180°; C4-C5-C6-C7 -178°; C5-C6-C7-C8 -174°; C6-C7-C8-C9 -65°; C7 on C8 equatorial; O13 on C12 equatorial; N15 on C16 equatorial", "delta_e_kcal_per_mol": 0.00}
{"conformer": "2", "shape": "C3-C4-C5-C6 179°; C4-C5-C6-C7 -174°; C5-C6-C7-C8 -59°; C6-C7-C8-C9 -60°; C7 on C8 equatorial; O13 on C12 equatorial; N15 on C16 equatorial", "delta_e_kcal_per_mol": 0.07}
{"conformer": "3", "shape": "C3-C4-C5-C6 -175°; C4-C5-C6-C7 -63°; C5-C6-C7-C8 179°; C6-C7-C8-C9 65°; C7 on C8 equatorial; O13 on C12 equatorial; N15 on C16 equatorial", "delta_e_kcal_per_mol": 0.29}
{"conformer": "4", "shape": "C3-C4-C5-C6 58°; C4-C5-C6-C7 62°; C5-C6-C7-C8 177°; C6-C7-C8-C9 66°; C7 on C8 equatorial; O13 on C12 equatorial; N15 on C16 equatorial", "delta_e_kcal_per_mol": 0.75}
{"conformer": "5", "shape": "C3-C4-C5-C6 157°; C4-C5-C6-C7 62°; C5-C6-C7-C8 174°; C6-C7-C8-C9 -70°; C7 on C8 equatorial; O13 on C12 equatorial; N15 on C16 equatorial", "delta_e_kcal_per_mol": 1.88}

**C1CCC(CCC[C@@H]2CSC[C@@H]3OCN[C@H]23)C1**

{"conformer": "1", "shape": "C3-C4-C5-C6 -64°; C4-C5-C6-C7 -174°; C5-C6-C7-C8 -60°; C6-C7-C8-C9 -56°", "delta_e_kcal_per_mol": 0.00}
{"conformer": "2", "shape": "C3-C4-C5-C6 177°; C4-C5-C6-C7 56°; C5-C6-C7-C8 53°; C6-C7-C8-C9 -175°", "delta_e_kcal_per_mol": 0.05}
{"conformer": "3", "shape": "C3-C4-C5-C6 173°; C4-C5-C6-C7 176°; C5-C6-C7-C8 -179°; C6-C7-C8-C9 -61°", "delta_e_kcal_per_mol": 0.13}
{"conformer": "4", "shape": "C3-C4-C5-C6 62°; C4-C5-C6-C7 176°; C5-C6-C7-C8 57°; C6-C7-C8-C9 -178°", "delta_e_kcal_per_mol": 0.17}
{"conformer": "5", "shape": "C3-C4-C5-C6 -60°; C4-C5-C6-C7 -64°; C5-C6-C7-C8 -174°; C6-C7-C8-C9 -62°", "delta_e_kcal_per_mol": 0.22}

**O=C(CF)c1cccc(Cc2ccccc2)c1**

{"conformer": "1", "shape": "O1-C2-C3-F4 139°; O1-C2-C5-C6 -13°; C8-C9-C10-C11 119°; C9-C10-C11-C12 122°", "delta_e_kcal_per_mol": 0.00}
{"conformer": "2", "shape": "O1-C2-C3-F4 0°; O1-C2-C5-C6 -1°; C8-C9-C10-C11 -162°; C9-C10-C11-C12 75°", "delta_e_kcal_per_mol": 0.02}
{"conformer": "3", "shape": "O1-C2-C3-F4 142°; O1-C2-C5-C6 163°; C8-C9-C10-C11 -61°; C9-C10-C11-C12 114°", "delta_e_kcal_per_mol": 0.05}
{"conformer": "4", "shape": "O1-C2-C3-F4 -141°; O1-C2-C5-C6 15°; C8-C9-C10-C11 62°; C9-C10-C11-C12 62°", "delta_e_kcal_per_mol": 0.12}
{"conformer": "5", "shape": "O1-C2-C3-F4 -138°; O1-C2-C5-C6 -166°; C8-C9-C10-C11 -38°; C9-C10-C11-C12 -68°", "delta_e_kcal_per_mol": 0.15}

**N#C/C=C/[C@@H]1C[C@@H]1O**

{"conformer": "1", "shape": "C3-C4-C5-C6 -146°; C6-C7-O8-H15 -151°", "delta_e_kcal_per_mol": 0.00}
{"conformer": "2", "shape": "C3-C4-C5-C6 -140°; C6-C7-O8-H15 75°", "delta_e_kcal_per_mol": 0.47}
{"conformer": "3", "shape": "C3-C4-C5-C6 25°; C6-C7-O8-H15 -143°", "delta_e_kcal_per_mol": 1.23}
{"conformer": "4", "shape": "C3-C4-C5-C6 96°; C6-C7-O8-H15 74°", "delta_e_kcal_per_mol": 2.84}
{"conformer": "5", "shape": "C3-C4-C5-C6 112°; C6-C7-O8-H15 -24°", "delta_e_kcal_per_mol": 4.16}

**N#C/C=C/[C@@H]1C[C@H]1O**

{"conformer": "1", "shape": "C3-C4-C5-C6 -145°; C6-C7-O8-H15 151°", "delta_e_kcal_per_mol": 0.00}
{"conformer": "2", "shape": "C3-C4-C5-C6 6°; C6-C7-O8-H15 155°", "delta_e_kcal_per_mol": 0.89}
{"conformer": "3", "shape": "C3-C4-C5-C6 -11°; C6-C7-O8-H15 -78°", "delta_e_kcal_per_mol": 1.26}

**N#C/C=C\[C@@H]1C[C@@H]1O**

{"conformer": "1", "shape": "C3-C4-C5-C6 -146°; C6-C7-O8-H15 -152°", "delta_e_kcal_per_mol": 0.00}
{"conformer": "2", "shape": "C3-C4-C5-C6 -139°; C6-C7-O8-H15 76°", "delta_e_kcal_per_mol": 0.42}
{"conformer": "3", "shape": "C3-C4-C5-C6 128°; C6-C7-O8-H15 -155°", "delta_e_kcal_per_mol": 1.94}